**Geometry and vibrations of O=C(Cc1ccncc1)SCC1CCC1, C12H15NOS, computed (isolated molecules, Å, at the energy minimum)**

30
C12H15NOS
H 1.1179 -0.8540 4.2054
H 0.1182 -3.7137 -1.5758
H 0.7606 -1.4405 -0.7499
S -0.2202 1.8019 -1.4601
C 0.9844 2.4465 0.9108
C 1.1488 0.6655 2.6896
H -0.1600 0.8336 -3.6113
C 0.5403 -0.1185 3.6607
O 2.0450 0.8241 -0.4988
H -1.7321 -0.5916 -2.2930
H -1.6082 2.4088 1.8305
C -0.3516 -2.0810 -3.0737
C 1.1274 1.5896 -0.3349
C -0.2961 -1.5656 -0.9848
C -0.5477 -2.8757 -1.7642
H -2.5235 0.9340 3.5968
C -0.6592 -0.7936 -2.2738
H 1.9813 2.7852 1.1882
H -0.9868 -2.3170 -3.9245
N -0.7526 -0.0313 3.9875
H -0.8876 -1.3733 -0.0922
C -0.9640 1.7014 2.3348
H 0.6924 -2.0950 -3.3889
H 2.1984 0.5390 2.4630
H -1.5790 -3.2081 -1.6572
C -1.4781 0.8709 3.3239
H 0.3525 3.3092 0.7047
C 0.3832 1.6058 2.0062
C 0.1102 0.4589 -2.6244
H 1.1860 0.2843 -2.5945

Frequencies (harmonic, cm-1): 14, 16, 32, 57, 72, 103, 146, 173, 212, 246, 284, 333, 383, 391, 411, 481, 506, 524, 616, 624, 677, 706, 737, 766, 778, 795, 816, 846, 865, 883, 912, 939, 946, 965, 979, 984, 1003, 1008, 1044, 1054, 1093, 1109, 1110, 1141, 1199, 1202, 1217, 1233, 1244, 1256, 1261, 1265, 1270, 1272, 1293, 1303, 1309, 1371, 1391, 1446, 1458, 1480, 1484, 1492, 1519, 1530, 1612, 1645, 1741, 3050, 3055, 3058, 3066, 3067, 3070, 3115, 3119, 3123, 3128, 3137, 3172, 3175, 3193, 3200
Zero-point energy: 652.0 kJ/mol
Entropy at 298.15 K (vibrations below 60 cm^-1 counted as 60): 508.7 J/(mol K)
Rotational constants (GHz): 0.793, 0.348, 0.289